Conformers, computed (isolated molecules, atoms numbered as in the SMILES, hydrogens last, ±0.4 kJ/mol):

CN(Cc1cncnc1)c1nsc(S[C@@H]2C[C@@H](CN)[C@]2(C)NN)n1

conformer: shape | ΔE (kJ/mol)
- 1: C1-N2-C3-C4 -74°; N2-C3-C4-C5 125°; C1-N2-C10-N11 8°; S12-C13-S14-C15 -3°; C13-S14-C15-C16 -77° | 0.0
- 2: C1-N2-C3-C4 -67°; N2-C3-C4-C5 -82°; C1-N2-C10-N11 -12°; S12-C13-S14-C15 -1°; C13-S14-C15-C16 -79° | 3.7
- 3: C1-N2-C3-C4 -73°; N2-C3-C4-C5 131°; C1-N2-C10-N11 -165°; S12-C13-S14-C15 -1°; C13-S14-C15-C16 -79° | 6.8
- 4: C1-N2-C3-C4 130°; N2-C3-C4-C5 174°; C1-N2-C10-N11 -11°; S12-C13-S14-C15 -173°; C13-S14-C15-C16 -78° | 7.5
- 5: C1-N2-C3-C4 138°; N2-C3-C4-C5 -58°; C1-N2-C10-N11 153°; S12-C13-S14-C15 170°; C13-S14-C15-C16 179° | 9.5

CN(Cc1cncnc1)c1nsc(S[C@@H]2C[C@H](CN)[C@@]2(C)NN)n1

- 1: C1-N2-C3-C4 72°; N2-C3-C4-C5 94°; C1-N2-C10-N11 -163°; S12-C13-S14-C15 174°; C13-S14-C15-C16 180° | 0.0
- 2: C1-N2-C3-C4 -83°; N2-C3-C4-C5 -109°; C1-N2-C10-N11 -9°; S12-C13-S14-C15 169°; C13-S14-C15-C16 -176°; hydrogen bond N22-H···N24 2.24 Å | 4.5
- 3: C1-N2-C3-C4 89°; N2-C3-C4-C5 113°; C1-N2-C10-N11 14°; S12-C13-S14-C15 -136°; C13-S14-C15-C16 -167°; hydrogen bond N22-H···N6 2.28 Å | 6.6
- 4: C1-N2-C3-C4 -71°; N2-C3-C4-C5 -91°; C1-N2-C10-N11 162°; S12-C13-S14-C15 177°; C13-S14-C15-C16 -75° | 13.8
- 5: C1-N2-C3-C4 -91°; N2-C3-C4-C5 -171°; C1-N2-C10-N11 -11°; S12-C13-S14-C15 165°; C13-S14-C15-C16 -168° | 16.1

CN(Cc1cnn[nH]1)[C@@H]1COC[C@@H](OC(F)(F)F)C1

- 1: C1-N2-C3-C4 71°; N2-C3-C4-C5 -142°; C1-N2-C9-C10 57°; C12-C13-O14-C15 -175°; C13-O14-C15-F16 41°; N2 on C9 equatorial; O14 on C13 axial | 0.0
- 2: C1-N2-C3-C4 163°; N2-C3-C4-C5 146°; C1-N2-C9-C10 50°; C12-C13-O14-C15 -176°; C13-O14-C15-F16 161°; N2 on C9 equatorial; O14 on C13 axial | 1.5
- 3: C1-N2-C3-C4 -149°; N2-C3-C4-C5 -147°; C1-N2-C9-C10 -68°; C12-C13-O14-C15 -171°; C13-O14-C15-F16 -78°; N2 on C9 equatorial; O14 on C13 axial | 6.0
- 4: C1-N2-C3-C4 69°; N2-C3-C4-C5 47°; C1-N2-C9-C10 -47°; C12-C13-O14-C15 -105°; C13-O14-C15-F16 57°; N2 on C9 equatorial; O14 on C13 axial | 7.5
- 5: C1-N2-C3-C4 66°; N2-C3-C4-C5 47°; C1-N2-C9-C10 53°; C12-C13-O14-C15 -100°; C13-O14-C15-F16 -63°; N2 on C9 equatorial; O14 on C13 axial | 7.8

CN(Cc1cnn[nH]1)[C@@H]1COC[C@H](OC(F)(F)F)C1

- 1: C1-N2-C3-C4 73°; N2-C3-C4-C5 -146°; C1-N2-C9-C10 -158°; C12-C13-O14-C15 136°; C13-O14-C15-F16 178°; N2 on C9 equatorial; O14 on C13 equatorial | 0.0
- 2: C1-N2-C3-C4 -73°; N2-C3-C4-C5 145°; C1-N2-C9-C10 161°; C12-C13-O14-C15 136°; C13-O14-C15-F16 58°; N2 on C9 equatorial; O14 on C13 equatorial | 1.5
- 3: C1-N2-C3-C4 167°; N2-C3-C4-C5 129°; C1-N2-C9-C10 -150°; C12-C13-O14-C15 135°; C13-O14-C15-F16 57°; N2 on C9 equatorial; O14 on C13 equatorial | 4.2
- 4: C1-N2-C3-C4 72°; N2-C3-C4-C5 -144°; C1-N2-C9-C10 -48°; C12-C13-O14-C15 172°; C13-O14-C15-F16 -43°; N2 on C9 equatorial; O14 on C13 equatorial | 6.2
- 5: C1-N2-C3-C4 68°; N2-C3-C4-C5 44°; C1-N2-C9-C10 56°; C12-C13-O14-C15 103°; C13-O14-C15-F16 -177°; N2 on C9 equatorial; O14 on C13 equatorial | 11.8

CN(Cc1cnncn1)C(C)(C)C

- 1: C1-N2-C3-C4 77°; N2-C3-C4-C5 25°; C1-N2-C10-C11 -165° | 0.0
- 2: C1-N2-C3-C4 138°; N2-C3-C4-C5 -34°; C1-N2-C10-C11 -65° | 3.9
- 3: C1-N2-C3-C4 76°; N2-C3-C4-C5 -106°; C1-N2-C10-C11 73° | 10.2
- 4: C1-N2-C3-C4 -67°; N2-C3-C4-C5 80°; C1-N2-C10-C11 52° | 11.1

CN(Cc1nccc(C#N)c1[Si](C)(C)C)C1CCCCC1

- 1: C1-N2-C3-C4 164°; N2-C3-C4-N5 133°; C8-C11-Si12-C13 36°; C1-N2-C16-C17 -57°; N2 on C16 equatorial | 0.0
- 2: C1-N2-C3-C4 -162°; N2-C3-C4-N5 -134°; C8-C11-Si12-C13 -157°; C1-N2-C16-C17 -173°; N2 on C16 equatorial | 0.3
- 3: C1-N2-C3-C4 176°; N2-C3-C4-N5 103°; C8-C11-Si12-C13 179°; C1-N2-C16-C17 -33°; N2 on C16 axial | 3.2
- 4: C1-N2-C3-C4 -60°; N2-C3-C4-N5 -77°; C8-C11-Si12-C13 67°; C1-N2-C16-C17 -58°; N2 on C16 equatorial | 3.4
- 5: C1-N2-C3-C4 69°; N2-C3-C4-N5 24°; C8-C11-Si12-C13 19°; C1-N2-C16-C17 59°; N2 on C16 equatorial | 8.7